Computed positions (Å), displacements from the relaxed shape (Å), forces (kJ/mol/Å, ±0.9) and work on the way back, half of force times distance (kJ/mol), distorted molecules. Atoms in the order of the SMILES, hydrogens last

CCC/C(CC#N)=N\O:

19
positions, displacements, forces, work
C 0.471 2.098 1.470 0.000 0.000 0.000 -1.9 -2.0 0.0 0.0
C -0.246 1.120 0.551 0.000 0.000 0.000 3.0 1.0 2.3 0.0
C 0.513 -0.208 0.455 0.000 0.000 0.000 2.0 -0.7 1.7 0.0
C -0.187 -1.202 -0.418 0.000 0.000 0.000 0.8 3.1 9.0 0.0
C 0.289 -1.434 -1.828 0.000 0.000 0.000 -2.2 2.5 7.4 0.0
C 0.365 -0.183 -2.587 0.000 0.000 0.000 68.5 1077.7 -630.1 0.0
N 0.450 1.116 -3.337 0.019 0.300 -0.172 -69.1 -1076.1 623.2 215.7
N -1.191 -1.915 -0.076 0.000 0.000 0.000 -1.5 0.0 -0.5 0.0
O -1.554 -1.673 1.256 0.000 0.000 0.000 1.3 0.4 -2.4 0.0
H 0.557 1.690 2.478 0.000 0.000 0.000 0.2 0.7 -0.8 0.0
H 1.476 2.309 1.107 0.000 0.000 0.000 0.6 0.3 -0.5 0.0
H -0.067 3.042 1.534 0.000 0.000 0.000 0.3 0.1 0.2 0.0
H -1.250 0.920 0.924 0.000 0.000 0.000 -2.4 -0.2 0.8 0.0
H -0.349 1.551 -0.445 0.000 0.000 0.000 0.0 -0.1 -2.1 0.0
H 0.619 -0.633 1.454 0.000 0.000 0.000 -0.5 -0.1 -1.5 0.0
H 1.514 -0.026 0.058 0.000 0.000 0.000 -1.4 0.2 -0.3 0.0
H 1.287 -1.874 -1.812 0.000 0.000 0.000 8.5 -2.3 -1.5 0.0
H -0.384 -2.125 -2.332 0.000 0.000 0.000 -5.2 -3.4 -5.2 0.0
H -2.294 -2.272 1.374 0.000 0.000 0.000 -1.2 -1.3 0.1 0.0

Sum of the work: 215.7 kJ/mol. Energy above the relaxed shape: 324.4 kJ/mol

N#C[C@@H]1C[C@@H]1/C=C/Oc1ccccc1:

25
positions, displacements, forces, work
N 1.384 -0.263 2.389 -0.027 0.011 -0.095 76.7 -156.2 12.0 2.5
C 1.240 0.865 2.556 0.142 0.025 0.071 -115.9 -111.5 -84.0 12.6
C 0.734 2.147 2.582 0.014 -0.081 0.098 -259.6 261.5 -133.0 18.9
C -0.841 2.385 3.081 -0.184 -0.215 0.094 1052.5 1370.6 -304.1 258.5
C -0.359 2.760 1.342 -0.011 0.027 -0.187 921.8 1283.6 1432.5 121.7
C -0.925 1.931 0.736 0.082 0.091 0.189 -1005.1 -1606.6 -1549.1 260.7
C -0.200 0.940 -0.117 0.134 -0.049 0.106 -1058.8 236.7 120.4 70.4
O -0.945 0.233 -1.155 0.024 -0.027 0.026 69.5 297.6 270.0 -0.3
C -0.429 -0.909 -1.500 -0.030 0.035 0.033 210.3 -638.4 -194.7 17.5
C 0.321 -1.823 -0.665 -0.071 -0.138 -0.002 -156.6 720.9 259.5 44.4
C 1.035 -2.883 -1.151 0.125 0.020 -0.051 329.0 191.8 1349.4 11.9
C 0.733 -3.227 -2.235 0.103 0.151 0.139 -366.5 -765.1 -1738.7 197.5
C -0.184 -2.595 -3.227 -0.004 0.034 -0.003 199.5 -594.9 -174.7 10.3
C -0.697 -1.501 -2.858 -0.003 -0.091 -0.049 -308.0 787.1 181.6 39.8
H 1.628 2.757 2.660 0.095 -0.144 -0.050 -78.6 119.6 80.0 14.3
H -0.598 3.531 3.663 0.133 0.041 0.072 -185.6 -378.0 -101.9 23.8
H -1.265 1.605 3.295 0.029 -0.173 0.018 -481.6 -773.7 231.0 -62.0
H -0.259 3.940 1.116 -0.097 0.193 -0.080 -19.6 -277.8 88.2 29.4
H -2.182 2.005 0.488 -0.101 0.090 0.053 334.0 -43.0 65.7 17.1
H 0.744 1.039 -0.177 0.006 0.188 -0.015 656.0 -18.3 -62.7 -0.7
H 0.456 -1.260 0.349 -0.138 0.080 0.008 15.7 -181.2 -132.2 8.9
H 1.594 -3.590 -0.469 0.069 -0.109 -0.043 -37.4 128.3 -68.9 6.8
H 1.063 -4.221 -2.659 0.031 0.106 0.042 9.1 102.0 60.5 -6.8
H -0.595 -3.083 -4.282 -0.188 -0.090 -0.066 173.7 99.8 288.5 30.3
H -1.278 -0.887 -3.601 0.041 -0.076 -0.146 25.1 -55.1 104.4 5.0

Sum of the work: 1132.3 kJ/mol. Energy above the relaxed shape: 1129.7 kJ/mol

N#Cc1ccc(CO/C=C/C(=O)O)cc1:

24
positions, displacements, forces, work
N -3.201 -3.728 -2.185 0.000 0.000 0.000 342.2 693.6 321.0 0.0
C -2.680 -2.672 -1.696 0.048 0.096 0.044 -554.7 -1124.7 -521.3 78.8
C -2.143 -1.580 -1.190 0.000 0.000 0.000 180.6 367.0 174.9 0.0
C -2.148 -1.379 0.193 0.000 0.000 0.000 15.2 32.3 31.3 0.0
C -1.580 -0.231 0.722 0.000 0.000 0.000 -4.1 -7.4 3.4 0.0
C -0.999 0.719 -0.116 0.000 0.000 0.000 2.8 2.6 2.0 0.0
C -0.411 1.982 0.455 0.000 0.000 0.000 0.8 2.5 -0.9 0.0
O 0.199 1.788 1.726 0.000 0.000 0.000 -1.3 0.2 1.8 0.0
C 1.375 1.146 1.745 0.000 0.000 0.000 0.1 -0.8 -1.8 0.0
C 2.046 0.629 0.706 0.000 0.000 0.000 0.9 -0.2 1.7 0.0
C 3.332 -0.018 0.980 0.000 0.000 0.000 3.7 -1.8 -0.9 0.0
O 3.860 -0.141 2.059 0.000 0.000 0.000 -1.2 0.5 -0.8 0.0
O 3.894 -0.488 -0.156 0.000 0.000 0.000 -2.6 1.2 1.4 0.0
C -0.992 0.508 -1.492 0.000 0.000 0.000 -1.2 -1.6 -6.8 0.0
C -1.564 -0.633 -2.034 0.000 0.000 0.000 22.7 41.1 -4.4 0.0
H -2.593 -2.120 0.839 0.000 0.000 0.000 -1.5 -2.4 -1.8 0.0
H -1.574 -0.073 1.791 0.000 0.000 0.000 -0.1 0.3 1.2 0.0
H -1.195 2.714 0.640 0.000 0.000 0.000 0.3 -1.0 -1.0 0.0
H 0.313 2.419 -0.238 0.000 0.000 0.000 -1.0 -0.9 0.2 0.0
H 1.777 1.072 2.746 0.000 0.000 0.000 0.4 -0.1 0.2 0.0
H 1.694 0.642 -0.312 0.000 0.000 0.000 -0.8 0.3 -0.8 0.0
H 4.726 -0.899 0.110 0.000 0.000 0.000 0.4 0.2 0.7 0.0
H -0.529 1.236 -2.146 0.000 0.000 0.000 0.2 0.8 -0.6 0.0
H -1.556 -0.801 -3.101 0.000 0.000 0.000 -1.4 -1.8 1.7 0.0

Sum of the work: 78.8 kJ/mol. Energy above the relaxed shape: 83.2 kJ/mol